Isomers of C7H14O3 (computed, isolated molecules, 298.15 K, ±0.02 eV)

| isomer | ΔH relative to the lowest isomer listed (eV) |
| --- | --- |
| C=CCCOCOCCO | 1.920 |
| CO[C@@](O)(CC=O)C(C)C | 0.722 |
| CC(=O)O[C@@H](C)CCCO | 0.000 |